Vibrations, computed (gas phase, harmonic):

**CS(=O)(=O)[C@@H]1CCC(=O)[C@H](Br)C1, C7H11BrO3S**

Frequencies (harmonic, cm-1): 38, 62, 90, 116, 158, 198, 207, 222, 252, 273, 299, 330, 365, 433, 482, 505, 532, 546, 680, 710, 766, 778, 813, 879, 908, 952, 967, 988, 1000, 1066, 1083, 1102, 1133, 1152, 1180, 1211, 1229, 1282, 1283, 1311, 1346, 1352, 1358, 1366, 1380, 1389, 1460, 1467, 1479, 1498, 1514, 1796, 3034, 3041, 3058, 3061, 3064, 3073, 3119, 3122, 3128, 3166, 3180
Zero-point energy: 113.0 kcal/mol
Entropy at 298.15 K (vibrations below 60 cm^-1 counted as 60): 470.7 J/(mol K)
Rotational constants (GHz): 1.126, 0.321, 0.269

**O/N=C/Cc1ccncn1, C6H7N3O**

Frequencies (harmonic, cm-1): 8, 57, 131, 209, 289, 321, 368, 372, 404, 490, 591, 619, 687, 796, 839, 867, 894, 970, 983, 999, 1012, 1021, 1085, 1100, 1183, 1191, 1234, 1268, 1280, 1335, 1347, 1421, 1438, 1475, 1508, 1604, 1630, 1702, 3066, 3127, 3138, 3179, 3192, 3210, 3844
Zero-point energy: 82.2 kcal/mol
Entropy at 298.15 K (vibrations below 60 cm^-1 counted as 60): 392.3 J/(mol K)
Rotational constants (GHz): 3.444, 0.662, 0.633

**O/N=C\Cc1ccncn1, C6H7N3O**

Frequencies (harmonic, cm-1): 29, 47, 109, 215, 246, 363, 374, 398, 495, 512, 593, 674, 717, 768, 830, 850, 885, 928, 969, 984, 1010, 1022, 1082, 1101, 1184, 1188, 1227, 1245, 1314, 1330, 1353, 1399, 1424, 1459, 1509, 1604, 1633, 1708, 3041, 3103, 3178, 3192, 3203, 3209, 3847
Zero-point energy: 82.3 kcal/mol
Entropy at 298.15 K (vibrations below 60 cm^-1 counted as 60): 391.0 J/(mol K)
Rotational constants (GHz): 4.519, 0.652, 0.589

**CN(C)COc1cnncc1C(=O)N(C(=O)O)[C@@H]1CCCOC1, C14H20N4O5**

Frequencies (harmonic, cm-1): 26, 32, 40, 52, 60, 72, 93, 102, 116, 138, 151, 177, 197, 200, 215, 230, 236, 241, 246, 287, 343, 355, 377, 389, 391, 437, 457, 461, 465, 486, 492, 527, 550, 556, 591, 652, 668, 695, 741, 776, 791, 805, 829, 845, 882, 884, 890, 900, 921, 938, 961, 964, 999, 1015, 1052, 1054, 1058, 1078, 1122, 1125, 1127, 1142, 1153, 1168, 1178, 1189, 1202, 1216, 1226, 1234, 1258, 1281, 1305, 1315, 1321, 1334, 1346, 1361, 1372, 1378, 1382, 1389, 1398, 1410, 1416, 1426, 1449, 1457, 1471, 1485, 1489, 1494, 1500, 1504, 1508, 1516, 1520, 1522, 1535, 1600, 1614, 1729, 1802, 2988, 3005, 3016, 3030, 3041, 3044, 3051, 3088, 3089, 3093, 3103, 3108, 3110, 3114, 3124, 3126, 3128, 3200, 3212, 3793
Zero-point energy: 221.0 kcal/mol
Entropy at 298.15 K (vibrations below 60 cm^-1 counted as 60): 645.2 J/(mol K)
Rotational constants (GHz): 0.373, 0.204, 0.157